## Enthalpies of isomers, computed (isolated molecules, 298.15 K)

### C5H7ClO3 (±1.7 kJ/mol)

| isomer | enthalpy above the lowest of these (kJ/mol) |
| --- | --- |
| O=C1OC[C@H](CO)[C@H]1Cl | 0 |
| CO[C@H]1C[C@H](Cl)C(=O)O1 | 6 |
| CC(=O)O[C@H](O)/C=C/Cl | 11 |
| O=C(/C=C/[C@H](O)Cl)CO | 75 |

### C13H16O (±1 kJ/mol)

| isomer | enthalpy above the lowest of these (kJ/mol) |
| --- | --- |
| CC[C@H](C=O)/C=C/c1ccc(C)cc1 | 0 |
| CC[C@H](C=O)/C=C\c1ccc(C)cc1 | 7 |

### C15H16N2O3 (±4 kJ/mol)

| isomer | enthalpy above the lowest of these (kJ/mol) |
| --- | --- |
| CC(=O)Nc1cc(C)cc(C)c1OC(=O)c1ccc[nH]1 | 0 |
| COC(=O)c1ccnc2c(O[C@H]3CC[C@H]3N)cccc12 | 180 |
| O=[N+]([O-])c1cc(CCO)cc(CCc2ccccn2)c1 | 337 |

### C11H18N6O2S (±4 kJ/mol)

| isomer | enthalpy above the lowest of these (kJ/mol) |
| --- | --- |
| N[C@](N[C@]12CCCC[C@H]1CCS2)(C(=O)O)c1nnn[nH]1 | 0 |
| O=C(Nc1nnsn1)N[C@H]1CCCCC[C@H](/C=N/O)C1 | 119 |
| NN[C@H]1CN[C@@](N)(CCCOC(=O)c2cccnn2)S1 | 148 |
| CC(C)(C)N(O)[C@H](Cc1nnn[nH]1)c1sncc1CO | 247 |

### C10H10BFO2 (±3 kJ/mol)

| isomer | enthalpy above the lowest of these (kJ/mol) |
| --- | --- |
| OB(O)/C=C/C=C/c1ccc(F)cc1 | 0 |
| C=C(/C=C/c1ccc(F)cc1)B(O)O | 13 |
| OB(O)[C@H]1C=C(c2ccc(F)cc2)C1 | 51 |

### C11H16Si (±0.9 kJ/mol)

| isomer | enthalpy above the lowest of these (kJ/mol) |
| --- | --- |
| C[Si](C)(C)[C@H]1C=CC2=CC=C[C@H]21 | 0 |
| C[Si](C)(C)[C@H]1C=CC2=CC=C[C@@H]21 | 11 |

### C6H9F2NO (±0.8 kJ/mol)

| isomer | enthalpy above the lowest of these (kJ/mol) |
| --- | --- |
| O/N=C(\CC(F)F)C1CC1 | 0 |
| O/N=C(/CC(F)F)C1CC1 | 6 |

### C12H9F3O (±3 kJ/mol)

| isomer | enthalpy above the lowest of these (kJ/mol) |
| --- | --- |
| Cc1cccc2ccc(OC(F)(F)F)cc12 | 0 |
| FC(F)(F)c1cocc1Cc1ccccc1 | 96 |
| FC(F)(F)c1ccc2cc(C3CC3)oc2c1 | 123 |
| FC(F)(F)c1cc2ccc(C3CC3)cc2o1 | 145 |